Bond lengths and angles, computed (gas phase, atoms numbered as in the SMILES, hydrogens last)

**OCCc1ccc(OCCOc2cnno2)nc1/C=N/O**

{"bond": "O1-C2", "length_angstrom": 1.420}
{"bond": "C2-C3", "length_angstrom": 1.526}
{"bond": "C3-C4", "length_angstrom": 1.502}
{"bond": "C4:C5", "length_angstrom": 1.404}
{"bond": "C5:C6", "length_angstrom": 1.376}
{"bond": "C6:C7", "length_angstrom": 1.399}
{"bond": "C7-O8", "length_angstrom": 1.350}
{"bond": "O8-C9", "length_angstrom": 1.425}
{"bond": "C9-C10", "length_angstrom": 1.510}
{"bond": "C10-O11", "length_angstrom": 1.440}
{"bond": "O11-C12", "length_angstrom": 1.321}
{"bond": "C12:C13", "length_angstrom": 1.367}
{"bond": "C13:N14", "length_angstrom": 1.364}
{"bond": "N14:N15", "length_angstrom": 1.241}
{"bond": "N15:O16", "length_angstrom": 1.512}
{"bond": "C7:N17", "length_angstrom": 1.314}
{"bond": "N17:C18", "length_angstrom": 1.355}
{"bond": "C18-C19", "length_angstrom": 1.469}
{"bond": "C19=N20", "length_angstrom": 1.278}
{"bond": "N20-O21", "length_angstrom": 1.396}
{"bond": "C18:C4", "length_angstrom": 1.396}
{"bond": "O16:C12", "length_angstrom": 1.316}
{"bond": "O1-H22", "length_angstrom": 0.959}
{"bond": "C2-H23", "length_angstrom": 1.088}
{"bond": "C2-H24", "length_angstrom": 1.091}
{"bond": "C3-H25", "length_angstrom": 1.088}
{"bond": "C3-H26", "length_angstrom": 1.091}
{"bond": "C5-H27", "length_angstrom": 1.082}
{"bond": "C6-H28", "length_angstrom": 1.079}
{"bond": "C9-H29", "length_angstrom": 1.089}
{"bond": "C9-H30", "length_angstrom": 1.086}
{"bond": "C10-H31", "length_angstrom": 1.084}
{"bond": "C10-H32", "length_angstrom": 1.089}
{"bond": "C13-H33", "length_angstrom": 1.071}
{"bond": "C19-H34", "length_angstrom": 1.086}
{"bond": "O21-H35", "length_angstrom": 0.960}

{"angle": "O1-C2-C3", "value_degrees": 112.2}
{"angle": "C2-C3-C4", "value_degrees": 112.2}
{"angle": "C3-C4-C5", "value_degrees": 119.0}
{"angle": "C3-C4-C18", "value_degrees": 124.7}
{"angle": "C5-C4-C18", "value_degrees": 116.3}
{"angle": "C4-C5-C6", "value_degrees": 121.4}
{"angle": "C5-C6-C7", "value_degrees": 117.1}
{"angle": "C6-C7-O8", "value_degrees": 116.6}
{"angle": "C6-C7-N17", "value_degrees": 123.5}
{"angle": "O8-C7-N17", "value_degrees": 119.9}
{"angle": "C7-O8-C9", "value_degrees": 117.2}
{"angle": "O8-C9-C10", "value_degrees": 112.0}
{"angle": "C9-C10-O11", "value_degrees": 111.9}
{"angle": "C10-O11-C12", "value_degrees": 116.9}

**OCCc1ccc(OCCOc2cnno2)nc1/C=N\O**

{"bond": "O1-C2", "length_angstrom": 1.417}
{"bond": "C2-C3", "length_angstrom": 1.519}
{"bond": "C3-C4", "length_angstrom": 1.504}
{"bond": "C4:C5", "length_angstrom": 1.400}
{"bond": "C5:C6", "length_angstrom": 1.377}
{"bond": "C6:C7", "length_angstrom": 1.398}
{"bond": "C7-O8", "length_angstrom": 1.346}
{"bond": "O8-C9", "length_angstrom": 1.425}
{"bond": "C9-C10", "length_angstrom": 1.506}
{"bond": "C10-O11", "length_angstrom": 1.438}
{"bond": "O11-C12", "length_angstrom": 1.322}
{"bond": "C12:C13", "length_angstrom": 1.366}
{"bond": "C13:N14", "length_angstrom": 1.365}
{"bond": "N14:N15", "length_angstrom": 1.243}
{"bond": "N15:O16", "length_angstrom": 1.505}
{"bond": "C7:N17", "length_angstrom": 1.316}
{"bond": "N17:C18", "length_angstrom": 1.357}
{"bond": "C18-C19", "length_angstrom": 1.466}
{"bond": "C19=N20", "length_angstrom": 1.291}
{"bond": "N20-O21", "length_angstrom": 1.369}
{"bond": "C18:C4", "length_angstrom": 1.397}
{"bond": "O16:C12", "length_angstrom": 1.315}
{"bond": "O1-H22", "length_angstrom": 0.958}
{"bond": "C2-H23", "length_angstrom": 1.094}
{"bond": "C2-H24", "length_angstrom": 1.094}
{"bond": "C3-H25", "length_angstrom": 1.090}
{"bond": "C3-H26", "length_angstrom": 1.089}
{"bond": "C5-H27", "length_angstrom": 1.082}
{"bond": "C6-H28", "length_angstrom": 1.079}
{"bond": "C9-H29", "length_angstrom": 1.089}
{"bond": "C9-H30", "length_angstrom": 1.087}
{"bond": "C10-H31", "length_angstrom": 1.090}
{"bond": "C10-H32", "length_angstrom": 1.088}
{"bond": "C13-H33", "length_angstrom": 1.071}
{"bond": "C19-H34", "length_angstrom": 1.080}
{"bond": "O21-H35", "length_angstrom": 0.983}

{"angle": "O1-C2-C3", "value_degrees": 107.2}
{"angle": "C2-C3-C4", "value_degrees": 111.6}
{"angle": "C3-C4-C5", "value_degrees": 119.9}
{"angle": "C3-C4-C18", "value_degrees": 123.2}
{"angle": "C5-C4-C18", "value_degrees": 116.8}
{"angle": "C4-C5-C6", "value_degrees": 121.3}
{"angle": "C5-C6-C7", "value_degrees": 117.3}
{"angle": "C6-C7-O8", "value_degrees": 116.8}
{"angle": "C6-C7-N17", "value_degrees": 123.0}
{"angle": "O8-C7-N17", "value_degrees": 120.2}
{"angle": "C7-O8-C9", "value_degrees": 117.9}
{"angle": "O8-C9-C10", "value_degrees": 112.2}
{"angle": "C9-C10-O11", "value_degrees": 106.6}
{"angle": "C10-O11-C12", "value_degrees": 116.3}

**COCC1=CCC[C@@H]1C(C)(C)C**

{"bond": "C1-O2", "length_angstrom": 1.410}
{"bond": "O2-C3", "length_angstrom": 1.417}
{"bond": "C3-C4", "length_angstrom": 1.501}
{"bond": "C4=C5", "length_angstrom": 1.337}
{"bond": "C5-C6", "length_angstrom": 1.502}
{"bond": "C6-C7", "length_angstrom": 1.539}
{"bond": "C7-C8", "length_angstrom": 1.549}
{"bond": "C8-C9", "length_angstrom": 1.552}
{"bond": "C9-C10", "length_angstrom": 1.528}
{"bond": "C9-C11", "length_angstrom": 1.530}
{"bond": "C9-C12", "length_angstrom": 1.530}
{"bond": "C8-C4", "length_angstrom": 1.520}
{"bond": "C1-H13", "length_angstrom": 1.094}
{"bond": "C1-H14", "length_angstrom": 1.095}
{"bond": "C1-H15", "length_angstrom": 1.086}
{"bond": "C3-H16", "length_angstrom": 1.087}
{"bond": "C3-H17", "length_angstrom": 1.097}
{"bond": "C5-H18", "length_angstrom": 1.083}
{"bond": "C6-H19", "length_angstrom": 1.093}
{"bond": "C6-H20", "length_angstrom": 1.090}
{"bond": "C7-H21", "length_angstrom": 1.090}
{"bond": "C7-H22", "length_angstrom": 1.088}
{"bond": "C8-H23", "length_angstrom": 1.094}
{"bond": "C10-H24", "length_angstrom": 1.091}
{"bond": "C10-H25", "length_angstrom": 1.090}
{"bond": "C10-H26", "length_angstrom": 1.091}
{"bond": "C11-H27", "length_angstrom": 1.089}
{"bond": "C11-H28", "length_angstrom": 1.091}
{"bond": "C11-H29", "length_angstrom": 1.091}
{"bond": "C12-H30", "length_angstrom": 1.089}
{"bond": "C12-H31", "length_angstrom": 1.091}
{"bond": "C12-H32", "length_angstrom": 1.091}

{"angle": "C1-O2-C3", "value_degrees": 112.2}
{"angle": "O2-C3-C4", "value_degrees": 112.8}
{"angle": "C3-C4-C5", "value_degrees": 124.1}
{"angle": "C3-C4-C8", "value_degrees": 124.2}
{"angle": "C5-C4-C8", "value_degrees": 111.6}
{"angle": "C4-C5-C6", "value_degrees": 112.4}
{"angle": "C5-C6-C7", "value_degrees": 102.1}
{"angle": "C6-C7-C8", "value_degrees": 106.2}
{"angle": "C7-C8-C9", "value_degrees": 113.8}
{"angle": "C7-C8-C4", "value_degrees": 101.5}
{"angle": "C9-C8-C4", "value_degrees": 116.0}
{"angle": "C8-C9-C10", "value_degrees": 111.7}
{"angle": "C8-C9-C11", "value_degrees": 110.9}
{"angle": "C8-C9-C12", "value_degrees": 108.3}

**O=[N+]([O-])c1ccc(/C=C/CF)cc1**

{"bond": "O1=N2", "length_angstrom": 1.222}
{"bond": "N2-O3", "length_angstrom": 1.223}
{"bond": "N2-C4", "length_angstrom": 1.466}
{"bond": "C4:C5", "length_angstrom": 1.388}
{"bond": "C5:C6", "length_angstrom": 1.384}
{"bond": "C6:C7", "length_angstrom": 1.401}
{"bond": "C7-C8", "length_angstrom": 1.467}
{"bond": "C8=C9", "length_angstrom": 1.335}
{"bond": "C9-C10", "length_angstrom": 1.490}
{"bond": "C10-F11", "length_angstrom": 1.381}
{"bond": "C7:C12", "length_angstrom": 1.398}
{"bond": "C12:C13", "length_angstrom": 1.388}
{"bond": "C13:C4", "length_angstrom": 1.384}
{"bond": "C5-H14", "length_angstrom": 1.078}
{"bond": "C6-H15", "length_angstrom": 1.080}
{"bond": "C8-H16", "length_angstrom": 1.083}
{"bond": "C9-H17", "length_angstrom": 1.084}
{"bond": "C10-H18", "length_angstrom": 1.091}
{"bond": "C10-H19", "length_angstrom": 1.092}
{"bond": "C12-H20", "length_angstrom": 1.081}
{"bond": "C13-H21", "length_angstrom": 1.078}

{"angle": "O1-N2-O3", "value_degrees": 124.8}
{"angle": "O1-N2-C4", "value_degrees": 117.6}
{"angle": "O3-N2-C4", "value_degrees": 117.6}
{"angle": "N2-C4-C5", "value_degrees": 118.9}
{"angle": "N2-C4-C13", "value_degrees": 119.0}
{"angle": "C5-C4-C13", "value_degrees": 122.1}
{"angle": "C4-C5-C6", "value_degrees": 118.7}
{"angle": "C5-C6-C7", "value_degrees": 121.0}
{"angle": "C6-C7-C8", "value_degrees": 122.9}
{"angle": "C6-C7-C12", "value_degrees": 118.5}
{"angle": "C8-C7-C12", "value_degrees": 118.6}
{"angle": "C7-C8-C9", "value_degrees": 125.7}
{"angle": "C8-C9-C10", "value_degrees": 123.9}
{"angle": "C9-C10-F11", "value_degrees": 111.4}

**C/N=C/C=C\c1cccs1**

{"bond": "C1-N2", "length_angstrom": 1.448}
{"bond": "N2=C3", "length_angstrom": 1.276}
{"bond": "C3-C4", "length_angstrom": 1.455}
{"bond": "C4=C5", "length_angstrom": 1.347}
{"bond": "C5-C6", "length_angstrom": 1.457}
{"bond": "C6:C7", "length_angstrom": 1.375}
{"bond": "C7:C8", "length_angstrom": 1.418}
{"bond": "C8:C9", "length_angstrom": 1.367}
{"bond": "C9:S10", "length_angstrom": 1.708}
{"bond": "S10:C6", "length_angstrom": 1.725}
{"bond": "C1-H11", "length_angstrom": 1.096}
{"bond": "C1-H12", "length_angstrom": 1.089}
{"bond": "C1-H13", "length_angstrom": 1.089}
{"bond": "C3-H14", "length_angstrom": 1.094}
{"bond": "C4-H15", "length_angstrom": 1.082}
{"bond": "C5-H16", "length_angstrom": 1.084}
{"bond": "C7-H17", "length_angstrom": 1.079}
{"bond": "C8-H18", "length_angstrom": 1.079}
{"bond": "C9-H19", "length_angstrom": 1.077}

{"angle": "C1-N2-C3", "value_degrees": 116.7}
{"angle": "N2-C3-C4", "value_degrees": 120.3}
{"angle": "C3-C4-C5", "value_degrees": 125.9}
{"angle": "C4-C5-C6", "value_degrees": 126.8}
{"angle": "C5-C6-C7", "value_degrees": 130.3}
{"angle": "C5-C6-S10", "value_degrees": 119.3}
{"angle": "C7-C6-S10", "value_degrees": 110.3}
{"angle": "C6-C7-C8", "value_degrees": 113.1}
{"angle": "C7-C8-C9", "value_degrees": 112.5}
{"angle": "C8-C9-S10", "value_degrees": 111.6}
{"angle": "C9-S10-C6", "value_degrees": 92.5}

**C/N=C\C=C/c1cccs1**

{"bond": "C1-N2", "length_angstrom": 1.455}
{"bond": "N2=C3", "length_angstrom": 1.278}
{"bond": "C3-C4", "length_angstrom": 1.464}
{"bond": "C4=C5", "length_angstrom": 1.348}
{"bond": "C5-C6", "length_angstrom": 1.454}
{"bond": "C6:C7", "length_angstrom": 1.376}
{"bond": "C7:C8", "length_angstrom": 1.417}
{"bond": "C8:C9", "length_angstrom": 1.367}
{"bond": "C9:S10", "length_angstrom": 1.707}
{"bond": "S10:C6", "length_angstrom": 1.726}
{"bond": "C1-H11", "length_angstrom": 1.092}
{"bond": "C1-H12", "length_angstrom": 1.086}
{"bond": "C1-H13", "length_angstrom": 1.092}
{"bond": "C3-H14", "length_angstrom": 1.087}
{"bond": "C4-H15", "length_angstrom": 1.082}
{"bond": "C5-H16", "length_angstrom": 1.084}
{"bond": "C7-H17", "length_angstrom": 1.079}
{"bond": "C8-H18", "length_angstrom": 1.079}
{"bond": "C9-H19", "length_angstrom": 1.077}

{"angle": "C1-N2-C3", "value_degrees": 118.3}
{"angle": "N2-C3-C4", "value_degrees": 127.4}
{"angle": "C3-C4-C5", "value_degrees": 124.8}
{"angle": "C4-C5-C6", "value_degrees": 126.6}
{"angle": "C5-C6-C7", "value_degrees": 130.3}
{"angle": "C5-C6-S10", "value_degrees": 119.3}
{"angle": "C7-C6-S10", "value_degrees": 110.4}
{"angle": "C6-C7-C8", "value_degrees": 113.0}
{"angle": "C7-C8-C9", "value_degrees": 112.5}
{"angle": "C8-C9-S10", "value_degrees": 111.6}
{"angle": "C9-S10-C6", "value_degrees": 92.5}